Bond dissociation enthalpies, computed (gas phase, 298.15 K, ±0.5 kcal/mol)

**Sc1cccnc1-c1ccc(Cl)cc1**

{"bond": "S-H", "radicals_formed": "[S]c1cccnc1-c1ccc(Cl)cc1 + hydrogen atom, [H]", "bond_dissociation_enthalpy_kcal_per_mol": 81.2}
{"bond": "C-S", "radicals_formed": "sulfanyl radical, [SH] + Clc1ccc(-c2[c]cccn2)cc1", "bond_dissociation_enthalpy_kcal_per_mol": 84.2}
{"bond": "C-Cl", "radicals_formed": "Sc1cccnc1-c1cc[c]cc1 + chlorine atom, [Cl]", "bond_dissociation_enthalpy_kcal_per_mol": 97.0}
{"bond": "C-H", "radicals_formed": "Sc1cc[c]nc1-c1ccc(Cl)cc1 + hydrogen atom, [H]", "bond_dissociation_enthalpy_kcal_per_mol": 107.7}
{"bond": "C-H", "radicals_formed": "Sc1cccnc1-c1[c]cc(Cl)cc1 + hydrogen atom, [H]", "bond_dissociation_enthalpy_kcal_per_mol": 109.9}
{"bond": "C-H", "radicals_formed": "Sc1[c]ccnc1-c1ccc(Cl)cc1 + hydrogen atom, [H]", "bond_dissociation_enthalpy_kcal_per_mol": 111.9}
{"bond": "C-C", "radicals_formed": "Sc1[c]nccc1 + Clc1cc[c]cc1", "bond_dissociation_enthalpy_kcal_per_mol": 112.7}
{"bond": "C-H", "radicals_formed": "Sc1c[c]cnc1-c1ccc(Cl)cc1 + hydrogen atom, [H]", "bond_dissociation_enthalpy_kcal_per_mol": 113.5}
{"bond": "C-H", "radicals_formed": "Sc1cccnc1-c1c[c]c(Cl)cc1 + hydrogen atom, [H]", "bond_dissociation_enthalpy_kcal_per_mol": 114.4}

**N#CC(C=O)C=CC1CC1**

{"bond": "C-C", "radicals_formed": "N#C[CH]C=CC1CC1 + formyl radical, [CH]=O", "bond_dissociation_enthalpy_kcal_per_mol": 57.8}
{"bond": "C-H", "radicals_formed": "N#C[C](C=O)C=CC1CC1 + hydrogen atom, [H]", "bond_dissociation_enthalpy_kcal_per_mol": 70.4}
{"bond": "C-C", "radicals_formed": "N#C[CH]C=O + [CH]=CC1CC1", "bond_dissociation_enthalpy_kcal_per_mol": 88.0}
{"bond": "C-H", "radicals_formed": "N#CC([C]=O)C=CC1CC1 + hydrogen atom, [H]", "bond_dissociation_enthalpy_kcal_per_mol": 90.9}
{"bond": "C-C", "radicals_formed": "[C]#N + O=C[CH]C=CC1CC1", "bond_dissociation_enthalpy_kcal_per_mol": 94.7}
{"bond": "C-H", "radicals_formed": "N#CC(C=O)C=C[C]1CC1 + hydrogen atom, [H]", "bond_dissociation_enthalpy_kcal_per_mol": 94.9}
{"bond": "C-H", "radicals_formed": "N#CC(C=O)C=[C]C1CC1 + hydrogen atom, [H]", "bond_dissociation_enthalpy_kcal_per_mol": 107.7}
{"bond": "C-H", "radicals_formed": "N#CC(C=O)C=CC1[CH]C1 + hydrogen atom, [H]", "bond_dissociation_enthalpy_kcal_per_mol": 109.8}
{"bond": "C-H", "radicals_formed": "N#CC([C]=CC1CC1)C=O + hydrogen atom, [H]", "bond_dissociation_enthalpy_kcal_per_mol": 111.5}
{"bond": "C-C", "radicals_formed": "[CH]=CC(C#N)C=O + [CH]1CC1", "bond_dissociation_enthalpy_kcal_per_mol": 112.0}

**COCCC(C)C(C)C**

{"bond": "C-O", "radicals_formed": "methyl radical, [CH3] + CC(C)C(C)CC[O]", "bond_dissociation_enthalpy_kcal_per_mol": 83.8}
{"bond": "C-C", "radicals_formed": "C[CH]CCOC + isopropyl radical, C[CH]C", "bond_dissociation_enthalpy_kcal_per_mol": 84.5}
{"bond": "C-C", "radicals_formed": "[CH2]OC + [CH2]C(C)C(C)C", "bond_dissociation_enthalpy_kcal_per_mol": 85.8}
{"bond": "C-O", "radicals_formed": "methoxy radical, C[O] + [CH2]CC(C)C(C)C", "bond_dissociation_enthalpy_kcal_per_mol": 85.9}
{"bond": "C-C", "radicals_formed": "[CH2]COC + C[CH]C(C)C", "bond_dissociation_enthalpy_kcal_per_mol": 87.1}
{"bond": "C-C", "radicals_formed": "C[CH]C(C)CCOC + methyl radical, [CH3]", "bond_dissociation_enthalpy_kcal_per_mol": 87.1}
{"bond": "C-C", "radicals_formed": "COCC[CH]C(C)C + methyl radical, [CH3]", "bond_dissociation_enthalpy_kcal_per_mol": 87.3}
{"bond": "C-H", "radicals_formed": "CO[CH]CC(C)C(C)C + hydrogen atom, [H]", "bond_dissociation_enthalpy_kcal_per_mol": 94.6}
{"bond": "C-H", "radicals_formed": "COCCC(C)[C](C)C + hydrogen atom, [H]", "bond_dissociation_enthalpy_kcal_per_mol": 95.7}
{"bond": "C-H", "radicals_formed": "[CH2]OCCC(C)C(C)C + hydrogen atom, [H]", "bond_dissociation_enthalpy_kcal_per_mol": 96.1}
{"bond": "C-H", "radicals_formed": "COCC[C](C)C(C)C + hydrogen atom, [H]", "bond_dissociation_enthalpy_kcal_per_mol": 96.3}
{"bond": "C-H", "radicals_formed": "COC[CH]C(C)C(C)C + hydrogen atom, [H]", "bond_dissociation_enthalpy_kcal_per_mol": 99.2}
{"bond": "C-H", "radicals_formed": "[CH2]C(CCOC)C(C)C + hydrogen atom, [H]", "bond_dissociation_enthalpy_kcal_per_mol": 100.7}
{"bond": "C-H", "radicals_formed": "[CH2]C(C)C(C)CCOC + hydrogen atom, [H]", "bond_dissociation_enthalpy_kcal_per_mol": 101.1}

**NCc1cc(O)ccn1**

{"bond": "C-N", "radicals_formed": "amino radical, [NH2] + [CH2]c1cc(O)ccn1", "bond_dissociation_enthalpy_kcal_per_mol": 75.7}
{"bond": "C-H", "radicals_formed": "N[CH]c1cc(O)ccn1 + hydrogen atom, [H]", "bond_dissociation_enthalpy_kcal_per_mol": 77.4}
{"bond": "C-C", "radicals_formed": "[CH2]N + Oc1c[c]ncc1", "bond_dissociation_enthalpy_kcal_per_mol": 92.6}
{"bond": "O-H", "radicals_formed": "NCc1cc([O])ccn1 + hydrogen atom, [H]", "bond_dissociation_enthalpy_kcal_per_mol": 94.4}
{"bond": "N-H", "radicals_formed": "[NH]Cc1cc(O)ccn1 + hydrogen atom, [H]", "bond_dissociation_enthalpy_kcal_per_mol": 100.2}
{"bond": "C-H", "radicals_formed": "NCc1cc(O)c[c]n1 + hydrogen atom, [H]", "bond_dissociation_enthalpy_kcal_per_mol": 107.4}
{"bond": "C-O", "radicals_formed": "NCc1c[c]ccn1 + hydroxyl radical, [OH]", "bond_dissociation_enthalpy_kcal_per_mol": 112.6}
{"bond": "C-H", "radicals_formed": "NCc1[c]c(O)ccn1 + hydrogen atom, [H]", "bond_dissociation_enthalpy_kcal_per_mol": 113.9}
{"bond": "C-H", "radicals_formed": "NCc1cc(O)[c]cn1 + hydrogen atom, [H]", "bond_dissociation_enthalpy_kcal_per_mol": 115.0}